Reaction thermochemistry, calculated (gas phase, 298.15 K, machine-learned potential, ±2 kJ/mol):

reaction: type | ΔH (kJ/mol) | Gibbs energy of reaction (kJ/mol) | log10 K
C=CCC=NCBr + C=CC=C (1,3-butadiene) = BrCN=CCC1CC=CCC1: Diels-Alder reaction with 1,3-butadiene | -170 | -106 | 18.6
C=CCC=NCBr + [H][H] (hydrogen) = CCCC=NCBr: hydrogenation of the C=C bond | -129 | -92 | 16.2
C=CCC=NCBr + C (methane) = C=CC (propene) + CC=NCBr: exchange of groups with methane | 6 | -2 | 0.4
C=CCC=NCBr + Br (hydrogen bromide) = BrCCCC=NCBr: addition of hydrogen bromide to the C=C bond | -78 | -30 | 5.3